Reaction thermochemistry (computed, isolated molecules, 298.15 K, ±1 kcal/mol)

reaction,type,reaction enthalpy (kcal/mol)
C#Cc1c(Br)cc(C(F)(F)F)c(C(F)F)c1N(C)C + C ⇌ C#Cc1c(Br)cc(C)c(C(F)F)c1N(C)C + FC(F)F,exchange of groups with methane,-1.1
C#Cc1c(Br)cc(C(F)(F)F)c(C(F)F)c1N(C)C + ClCl ⇌ C#Cc1c(Br)c(Cl)c(C(F)(F)F)c(C(F)F)c1N(C)C + Cl,chlorination of the aromatic ring,-18.8
C#Cc1c(Br)cc(C(F)(F)F)c(C(F)F)c1N(C)C + C ⇌ C#C + Cc1c(Br)cc(C(F)(F)F)c(C(F)F)c1N(C)C,exchange of groups with methane,6.7
C#Cc1c(Br)cc(C(F)(F)F)c(C(F)F)c1N(C)C + ClCl ⇌ C#Cc1c(Br)cc(C(F)(F)F)c(C(F)F)c1N(C)CCl + Cl,chlorination of a saturated carbon,-32.1
C#Cc1c(Br)cc(C(F)(F)F)c(C(F)F)c1N(C)C + ClCl ⇌ C#Cc1c(Br)cc(C(F)(F)F)c(C(F)(F)Cl)c1N(C)C + Cl,chlorination of a saturated carbon,-24.7
C#Cc1c(Br)cc(C(F)(F)F)c(C(F)F)c1N(C)C + O[N+](=O)[O-] ⇌ C#Cc1c(Br)c([N+](=O)[O-])c(C(F)(F)F)c(C(F)F)c1N(C)C + O,nitration of the aromatic ring with nitric acid,-15.1
C#Cc1c(Br)cc(C(F)(F)F)c(C(F)F)c1N(C)C + Cl ⇌ C#Cc1c(Cl)cc(C(F)(F)F)c(C(F)F)c1N(C)C + Br,exchange of bromine for chlorine,1.0
C#Cc1c(Br)cc(C(F)(F)F)c(C(F)F)c1N(C)C + [H][H] ⇌ C=Cc1c(Br)cc(C(F)(F)F)c(C(F)F)c1N(C)C,hydrogenation of the C#C bond to C=C,-38.7